# Deprotonation enthalpies, computed (gas phase, 298.15 K, ±0.6 kcal/mol)

## Cc1ccc(-c2ncccc2O)cc1

ion formed,atom,deprotonation enthalpy (kcal/mol)
Cc1ccc(-c2ncccc2[O-])cc1,O,338.7

## C=COc1nc(C#Cc2ccnnc2)cc(CNC=O)n1

ion formed,atom,deprotonation enthalpy (kcal/mol)
C=COc1nc(C#Cc2ccnnc2)cc(C[N-]C=O)n1,N,342.3

## COc1ccc(CC(=O)OO)cc1

ion formed,atom,deprotonation enthalpy (kcal/mol)
COc1ccc([CH-]C(=O)OO)cc1,C,344.9
COc1ccc(CC(=O)O[O-])cc1,O,350.2

## CN(Cc1ccc(N)cc1)C(=O)CS

ion formed,atom,deprotonation enthalpy (kcal/mol)
CN(Cc1ccc(N)cc1)C(=O)C[S-],S,342.7
CN(Cc1ccc([NH-])cc1)C(=O)CS,N,358.2
CN(Cc1ccc(N)cc1)C(=O)[CH-]S,C,362.8

## c1ccc(-c2cccc3cc[nH]c23)cc1

ion formed,atom,deprotonation enthalpy (kcal/mol)
c1ccc(-c2cccc3cc[n-]c23)cc1,N,346.3

## NC1CCCC(c2ccccc2)C1

ion formed,atom,deprotonation enthalpy (kcal/mol)
[NH-]C1CCCC(c2ccccc2)C1,N,391.2

## CS(=O)N=CC=CC(C)(C)C

ion formed,atom,deprotonation enthalpy (kcal/mol)
[CH2-]S(=O)N=CC=CC(C)(C)C,C,375.9

## C#CCOC(=O)CSC

ion formed,atom,deprotonation enthalpy (kcal/mol)
C#CCOC(=O)[CH-]SC,C,355.1
[C-]#CCOC(=O)CSC,C,369.7

## CC(=O)c1ccc(C(C)=O)cc1

ion formed,atom,deprotonation enthalpy (kcal/mol)
[CH2-]C(=O)c1ccc(C(C)=O)cc1,C,356.5